Geometry, computed (isolated molecules, Å, at the energy minimum):

C[C@@H]1CCNC(=O)C1, C6H11NO

19
C[C@@H]1CCNC(=O)C1 C6H11NO
H 2.557 0.266 -0.583
C -1.101 -1.250 0.781
C 0.376 -0.979 0.578
C 2.091 0.836 0.223
C -1.557 0.420 -1.042
H 0.922 -1.309 1.463
H 2.243 1.895 0.015
H 0.395 0.452 -1.820
H -1.416 -0.836 1.744
H -0.130 1.968 -1.115
H 2.610 0.594 1.150
H -2.861 -0.917 -0.361
H -1.293 -2.323 0.808
O -2.366 0.954 -1.781
H 0.747 -1.555 -0.274
C -0.121 0.891 -0.960
H 0.177 1.064 1.152
C 0.612 0.502 0.319
N -1.886 -0.672 -0.297

Rotational constants (GHz): 3.301, 1.732, 1.199

CC[C@@H]1CCN(Br)C(=O)C1, C7H12BrNO

22
CC[C@@H]1CCN(Br)C(=O)C1 C7H12BrNO
H -1.723 -2.435 -0.464
C 0.222 -0.348 -0.211
Br -0.186 4.273 0.117
N -0.087 2.435 0.342
H 1.110 0.312 1.630
H -1.935 -0.150 -0.487
H 1.924 2.467 0.825
H -0.550 -3.741 -0.525
C -0.693 -2.680 -0.720
H 2.280 0.030 0.342
H -0.567 -2.517 -1.791
O -2.307 2.298 -0.137
H 0.145 -2.002 1.147
H 1.594 2.027 -0.851
C 1.261 1.891 0.182
C -1.140 0.232 0.149
C 1.284 0.422 0.556
C 0.300 -1.844 0.076
C -1.249 1.745 0.068
H -1.392 -0.040 1.179
H 1.315 -2.183 -0.143
H 0.394 -0.192 -1.283

Rotational constants (GHz): 2.493, 0.445, 0.389

CC[C@@H]1CCN(C#N)C(=O)C1, C8H12N2O

23
CC[C@@H]1CCN(C#N)C(=O)C1 C8H12N2O
H -1.296 0.352 -1.252
H 0.235 -0.025 -2.017
H 0.993 -2.839 -1.319
H -0.034 1.927 2.416
N 0.382 2.201 0.401
C 0.394 1.347 1.602
H -0.242 -0.582 2.223
H -0.363 -2.572 0.803
C -0.568 -1.978 -0.090
C 0.775 3.479 0.572
H 1.170 -0.755 0.150
C 0.085 -0.611 0.085
H -0.521 -3.737 -1.348
C -0.214 0.316 -1.087
O 0.397 2.501 -1.844
C -0.093 -2.737 -1.321
N 1.108 4.563 0.811
H 1.430 1.117 1.858
H -0.380 -2.234 -2.243
C -0.382 0.071 1.361
C 0.227 1.750 -0.916
H -1.450 0.292 1.286
H -1.653 -1.845 -0.131

Rotational constants (GHz): 2.499, 0.654, 0.538

CC[C@@H]1CCN(C(=O)O)C(=O)C1, C8H13NO3

25
CC[C@@H]1CCN(C(=O)O)C(=O)C1 C8H13NO3
H -0.181 0.194 1.539
O -3.568 0.556 -2.033
H -2.422 -0.208 0.390
C 0.366 -0.373 0.777
C -1.805 -0.575 -0.432
H 1.571 0.078 -0.945
O 0.104 2.154 -1.885
H -1.260 2.372 -2.662
C -0.606 -1.324 0.102
H 1.089 -1.830 2.160
O -2.205 2.120 -2.832
H -0.963 -2.081 0.802
H 3.243 -0.777 2.712
C 2.486 -0.197 2.188
N -1.420 0.575 -1.270
H -2.435 -1.213 -1.043
H 3.003 0.474 1.504
C -2.492 1.083 -2.077
H -0.095 -1.848 -0.711
C 0.862 0.592 -0.288
C 1.513 -1.111 1.455
C -0.188 1.172 -1.203
H 1.963 0.413 2.926
H 2.048 -1.695 0.701
H 1.391 1.448 0.126

Rotational constants (GHz): 2.063, 0.544, 0.446

CC[C@@H]1CCN(C2CC2)C(=O)C1, C10H17NO

29
CC[C@@H]1CCN(C2CC2)C(=O)C1 C10H17NO
O -1.937 1.006 1.350
H 1.816 -3.110 -0.122
H -0.990 -1.261 1.770
H 0.129 -3.165 2.436
H -0.848 4.003 -2.263
H 0.601 3.391 -1.342
H 0.821 1.182 -1.986
C 0.411 -1.516 0.114
C 0.256 0.439 -1.426
C -0.474 3.465 -1.406
H 1.946 -0.051 -0.199
C -1.010 0.545 0.707
H 1.245 -4.408 1.890
H -2.196 2.062 -1.431
H 1.701 -1.124 -1.576
H -0.232 -4.092 0.984
H -0.406 -0.068 -2.139
H 0.489 -0.327 1.900
C 1.186 -0.571 -0.789
C -0.269 -0.685 1.195
N -0.542 1.152 -0.433
H -0.365 -2.004 -0.490
C 1.310 -2.599 0.700
C -1.234 3.545 -0.111
C 0.571 -3.622 1.552
H -2.135 4.135 -0.069
H -0.664 3.507 0.804
C -1.270 2.290 -0.914
H 2.092 -2.118 1.294

Rotational constants (GHz): 2.173, 0.523, 0.444